Tautomers (computed, gas phase, 298.15 K, ±0.4 kcal/mol)

tautomer A: tautomer B, ΔH (A to B) (kcal/mol), ΔG (A to B) (kcal/mol), B at equilibrium (%)
O=c1nn[nH]n1C(F)F: Oc1nnnn1C(F)F, -11.0, -11.0, >99
O=c1[nH]nnn1C(F)F: Oc1nnnn1C(F)F, 9.6, 9.7, <1